Calculated reaction enthalpies from bond strengths (isolated molecules, 298.15 K, bond dissociation enthalpies in kJ/mol, from a machine-learned potential, ±2 kJ/mol):

CC(=O)C=CS + Cl → CC(=O)Cl + C=CS: ΔH 28.0 kJ/mol
  broken: C-C in CC(=O)C=CS 414.8, Cl-H in Cl 431.1
  formed: C-Cl in CC(=O)Cl 352.4, C-H in C=CS 465.5

CC(=O)OCOC(=O)NC[N+](=O)[O-] + C → COC(C)=O + COC(=O)NC[N+](=O)[O-]: ΔH 34.0 kJ/mol
  broken: O-C in CC(=O)OCOC(=O)NC[N+](=O)[O-] 379.7, C-H in C 438.0
  formed: O-C in COC(C)=O 364.8, C-H in COC(=O)NC[N+](=O)[O-] 418.9

CSCSCO + ClCl → Cl + CSCSC(O)Cl: ΔH -125.4 kJ/mol
  broken: H-C in CSCSCO 382.5, Cl-Cl in ClCl 242.0
  formed: H-Cl in Cl 431.1, C-Cl in CSCSC(O)Cl 318.8

CCOC1CCCC1S(=O)(=O)Nc1ncsn1 + [H][H] → O=S(=O)(Nc1ncsn1)C1CCCC1 + CCO: ΔH -51.5 kJ/mol
  broken: C-O in CCOC1CCCC1S(=O)(=O)Nc1ncsn1 358.3, H-H in [H][H] 435.4
  formed: C-H in O=S(=O)(Nc1ncsn1)C1CCCC1 406.7, O-H in CCO 438.5